Proton affinities, computed (gas phase, 298.15 K, from a machine-learned potential, ±0.03 eV)

COC1(NC(=O)c2ccc3ccncc3c2)CNC2CCSC21

| ion formed | atom | proton affinity (eV) |
| --- | --- | --- |
| COC1(NC(=O)c2ccc3ccncc3c2)C[NH2+]C2CCSC21 | N | 10.185 |
| COC1(NC(=O)c2ccc3cc[nH+]cc3c2)CNC2CCSC21 | N | 9.888 |
| COC1(NC(=[OH+])c2ccc3ccncc3c2)CNC2CCSC21 | O | 9.416 |
| COC1(NC(=O)c2ccc3ccncc3c2)CNC2CC[SH+]C21 | S | 9.124 |

N#CN1CC1

| ion formed | atom | proton affinity (eV) |
| --- | --- | --- |
| [NH+]#CN1CC1 | N | 8.523 |
| N#C[NH+]1CC1 | N | 8.098 |